**Bond strengths, calculated (gas phase, 298.15 K, ±0.5 kcal/mol)**

NC(F)C(=O)NCS

bond	radicals formed	bond dissociation enthalpy (kcal/mol)
C-N	[NH2] + O=C([CH]F)NCS	88.2
C-F	N[CH]C(=O)NCS + [F]	103.4
C-C	N[CH]F + O=[C]NCS	86.8
C-N	NC(F)[C]=O + [NH]CS	98.6
C-N	[NH]C(=O)C(N)F + [CH2]S	92.0
C-S	[CH2]NC(=O)C(N)F + [SH]	68.7
N-H	[NH]C(F)C(=O)NCS + [H]	102.3
C-H	N[C](F)C(=O)NCS + [H]	87.8
N-H	NC(F)C(=O)[N]CS + [H]	108.9
C-H	NC(F)C(=O)N[CH]S + [H]	92.2
S-H	NC(F)C(=O)NC[S] + [H]	88.5

NC(N)C(=O)NCC=O

bond	radicals formed	bond dissociation enthalpy (kcal/mol)
C-N	[NH2] + N[CH]C(=O)NCC=O	77.4
C-C	N[CH]N + O=[C]NCC=O	83.7
C-N	NC(N)[C]=O + [NH]CC=O	100.2
C-N	[NH]C(=O)C(N)N + [CH2]C=O	92.5
C-C	[CH2]NC(=O)C(N)N + [CH]=O	76.6
N-H	[NH]C(N)C(=O)NCC=O + [H]	100.7
C-H	N[C](N)C(=O)NCC=O + [H]	81.3
N-H	NC(N)C(=O)[N]CC=O + [H]	112.5
C-H	NC(N)C(=O)N[CH]C=O + [H]	80.0
C-H	NC(N)C(=O)NC[C]=O + [H]	91.5

NC(N)C(=O)NCCF

bond	radicals formed	bond dissociation enthalpy (kcal/mol)
C-N	[NH2] + N[CH]C(=O)NCCF	73.9
C-C	N[CH]N + O=[C]NCCF	84.1
C-N	NC(N)[C]=O + [NH]CCF	101.0
C-N	[NH]C(=O)C(N)N + [CH2]CF	100.8
C-C	[CH2]NC(=O)C(N)N + [CH2]F	85.6
C-F	[CH2]CNC(=O)C(N)N + [F]	114.0
N-H	[NH]C(N)C(=O)NCCF + [H]	100.7
C-H	N[C](N)C(=O)NCCF + [H]	81.6
N-H	NC(N)C(=O)[N]CCF + [H]	111.9
C-H	NC(N)C(=O)N[CH]CF + [H]	94.4
C-H	NC(N)C(=O)NC[CH]F + [H]	100.9

NC(N)C(=O)NCF

bond	radicals formed	bond dissociation enthalpy (kcal/mol)
C-N	[NH2] + N[CH]C(=O)NCF	73.1
C-C	N[CH]N + O=[C]NCF	84.1
C-N	NC(N)[C]=O + [NH]CF	98.8
C-N	[NH]C(=O)C(N)N + [CH2]F	104.3
C-F	[CH2]NC(=O)C(N)N + [F]	108.5
N-H	[NH]C(N)C(=O)NCF + [H]	100.9
C-H	N[C](N)C(=O)NCF + [H]	80.9
N-H	NC(N)C(=O)[N]CF + [H]	113.4
C-H	NC(N)C(=O)N[CH]F + [H]	98.5